## Proton affinities of C#CCCCCCS, calculated (isolated molecules, 298.15 K, from a machine-learned potential, ±0.5 kcal/mol)

ion formed,atom,proton affinity (kcal/mol)
C#CCCCCC[SH2+],S,196.6